Bond lengths and angles, calculated (isolated molecules, atoms numbered as in the SMILES, hydrogens last)

C=C[C@H](N/C=C\C=O)[C@@H]1CO1:

bond	length (Å)
C1=C2	1.331
C2-C3	1.503
C3-N4	1.445
N4-C5	1.341
C5=C6	1.369
C6-C7	1.430
C7=O8	1.236
C3-C9	1.509
C9-C10	1.460
C10-O11	1.430
O11-C9	1.431
C1-H12	1.081
C1-H13	1.080
C2-H14	1.084
C3-H15	1.097
N4-H16	1.017
C5-H17	1.082
C6-H18	1.078
C7-H19	1.101
C9-H20	1.085
C10-H21	1.083
C10-H22	1.081

angle	value (degrees)
C1-C2-C3	126.1
C2-C3-N4	111.1
C2-C3-C9	108.7
N4-C3-C9	111.1
C3-N4-C5	124.2
N4-C5-C6	123.5
C5-C6-C7	121.6
C6-C7-O8	124.8
C3-C9-C10	120.6
C3-C9-O11	116.5
C10-C9-O11	59.3
C9-C10-O11	59.3
C10-O11-C9	61.3

COC(COC(F)(F)F)(CC(=O)O)OC:

bond	length (Å)
C1-O2	1.419
O2-C3	1.407
C3-C4	1.524
C4-O5	1.435
O5-C6	1.337
C6-F7	1.339
C6-F8	1.336
C6-F9	1.321
C3-C10	1.522
C10-C11	1.505
C11=O12	1.201
C11-O13	1.349
C3-O14	1.403
O14-C15	1.421
C1-H16	1.091
C1-H17	1.085
C1-H18	1.090
C4-H19	1.088
C4-H20	1.086
C10-H21	1.088
C10-H22	1.089
O13-H23	0.966
C15-H24	1.090
C15-H25	1.085
C15-H26	1.091

angle	value (degrees)
C1-O2-C3	115.8
O2-C3-C4	104.4
O2-C3-C10	111.2
O2-C3-O14	111.6
C4-C3-C10	113.5
C4-C3-O14	111.1
C10-C3-O14	105.3
C3-C4-O5	107.0
C4-O5-C6	114.8
O5-C6-F7	112.5
O5-C6-F8	112.7
O5-C6-F9	108.3
F7-C6-F8	106.5
F7-C6-F9	108.2

C[C@H]1[C@H](F)CC[C@H](O)CC[C@H]1C#N:

bond	length (Å)
C1-C2	1.523
C2-C3	1.526
C3-F4	1.403
C3-C5	1.523
C5-C6	1.527
C6-C7	1.528
C7-O8	1.427
C7-C9	1.535
C9-C10	1.528
C10-C11	1.534
C11-C12	1.469
C12#N13	1.157
C11-C2	1.541
C1-H14	1.089
C1-H15	1.088
C1-H16	1.091
C2-H17	1.094
C3-H18	1.092
C5-H19	1.091
C5-H20	1.090
C6-H21	1.094
C6-H22	1.094
C7-H23	1.095
O8-H24	0.959
C9-H25	1.090
C9-H26	1.090
C10-H27	1.091
C10-H28	1.089
C11-H29	1.089

angle	value (degrees)
C1-C2-C3	110.5
C1-C2-C11	112.9
C3-C2-C11	114.1
C2-C3-F4	105.4
C2-C3-C5	116.7
F4-C3-C5	108.0
C3-C5-C6	114.6
C5-C6-C7	119.1
C6-C7-O8	112.1
C6-C7-C9	115.5
O8-C7-C9	107.7
C7-C9-C10	116.7
C9-C10-C11	116.8
C10-C11-C12	108.1

C[C@H]1[C@@H](F)CC[C@H](O)CC[C@@H]1C#N:

bond	length (Å)
C1-C2	1.526
C2-C3	1.525
C3-F4	1.402
C3-C5	1.522
C5-C6	1.541
C6-C7	1.525
C7-O8	1.427
C7-C9	1.523
C9-C10	1.524
C10-C11	1.553
C11-C12	1.467
C12#N13	1.157
C11-C2	1.543
C1-H14	1.090
C1-H15	1.088
C1-H16	1.087
C2-H17	1.094
C3-H18	1.092
C5-H19	1.089
C5-H20	1.090
C6-H21	1.089
C6-H22	1.090
C7-H23	1.095
O8-H24	0.959
C9-H25	1.093
C9-H26	1.093
C10-H27	1.088
C10-H28	1.090
C11-H29	1.093

angle	value (degrees)
C1-C2-C3	108.9
C1-C2-C11	113.1
C3-C2-C11	111.8
C2-C3-F4	108.0
C2-C3-C5	119.7
F4-C3-C5	107.9
C3-C5-C6	117.0
C5-C6-C7	116.7
C6-C7-O8	106.4
C6-C7-C9	116.2
O8-C7-C9	110.8
C7-C9-C10	114.8
C9-C10-C11	113.9
C10-C11-C12	108.5